Computed conformers (gas phase, atoms numbered as in the SMILES, hydrogens last, from a machine-learned potential, ±0.004 eV)

**CO[C@]1(C(F)(F)F)CCN[C@@H](COc2nccn2C(C)=O)N1**

conformer	shape	energy above the lowest (eV)
1	C1-O2-C3-C4 -75°; O2-C3-C4-F5 -167°; N10-C11-C12-O13 -74°; C11-C12-O13-C14 -76°; C12-O13-C14-N15 -8°; O2 on C3 axial; C4 on C3 equatorial; C12 on C11 equatorial	0.000
2	C1-O2-C3-C4 84°; O2-C3-C4-F5 179°; N10-C11-C12-O13 178°; C11-C12-O13-C14 177°; C12-O13-C14-N15 -3°; O2 on C3 axial; C4 on C3 equatorial; C12 on C11 equatorial	0.055
3	C1-O2-C3-C4 -69°; O2-C3-C4-F5 -45°; N10-C11-C12-O13 -59°; C11-C12-O13-C14 93°; C12-O13-C14-N15 15°; O2 on C3 axial; C4 on C3 equatorial; C12 on C11 equatorial	0.072
4	C1-O2-C3-C4 -68°; O2-C3-C4-F5 63°; N10-C11-C12-O13 -61°; C11-C12-O13-C14 -178°; C12-O13-C14-N15 0°; O2 on C3 axial; C4 on C3 equatorial; C12 on C11 equatorial	0.087
5	C1-O2-C3-C4 85°; O2-C3-C4-F5 180°; N10-C11-C12-O13 105°; C11-C12-O13-C14 -71°; C12-O13-C14-N15 -13°; O2 on C3 axial; C4 on C3 equatorial; C12 on C11 equatorial; hydrogen bond N10-H···N15 2.16 Å	0.108

**CO[C@]1(C(F)(F)F)CCOCS1**

conformer	shape	energy above the lowest (eV)
1	C1-O2-C3-C4 173°; O2-C3-C4-F5 174°; O2 on C3 equatorial; C4 on C3 axial	0.000
2	C1-O2-C3-C4 -66°; O2-C3-C4-F5 -55°; O2 on C3 equatorial; C4 on C3 axial	0.004
3	C1-O2-C3-C4 -64°; O2-C3-C4-F5 -46°	0.060
4	C1-O2-C3-C4 -71°; O2-C3-C4-F5 -174°	0.069
5	C1-O2-C3-C4 65°; O2-C3-C4-F5 -76°; O2 on C3 equatorial; C4 on C3 axial	0.094

**CO[C@]1(C(F)(F)F)CNC[C@]2(O[C@@H](C)C#N)COCC[C@]21S**

conformer	shape	energy above the lowest (eV)
1	C1-O2-C3-C4 100°; O2-C3-C4-F5 175°; C10-C11-O12-C13 -69°; C11-O12-C13-C14 139°; C20-C21-S22-H41 72°	0.000
2	C1-O2-C3-C4 -59°; O2-C3-C4-F5 66°; C10-C11-O12-C13 -33°; C11-O12-C13-C14 -178°; C20-C21-S22-H41 165°	0.039
3	C1-O2-C3-C4 -57°; O2-C3-C4-F5 -170°; C10-C11-O12-C13 -96°; C11-O12-C13-C14 79°; C20-C21-S22-H41 135°	0.048
4	C1-O2-C3-C4 -61°; O2-C3-C4-F5 -171°; C10-C11-O12-C13 -69°; C11-O12-C13-C14 140°; C20-C21-S22-H41 -17°	0.147

**CO[C@]1(C(F)(F)F)CO1**

conformer	shape	energy above the lowest (eV)
1	C1-O2-C3-C4 -76°; O2-C3-C4-F5 -50°	0.000
2	C1-O2-C3-C4 92°; O2-C3-C4-F5 -178°	0.078

14
CO[C@]1(C(F)(F)F)CO1 conformer 1, 0.000 eV
C 0.8368 0.2607 1.7642
O -0.2252 -0.4153 1.0814
C -0.1951 -0.3036 -0.2764
C -0.6441 1.0420 -0.8213
F -1.8128 1.3963 -0.2917
F 0.2407 2.0008 -0.5317
F -0.7835 1.0104 -2.1445
C -0.3675 -1.5056 -1.0759
O 0.9096 -0.8378 -0.9572
H 0.6574 1.3327 1.8036
H 0.8464 -0.1463 2.7689
H 1.7877 0.0580 1.2746
H -0.8141 -1.4534 -2.0578
H -0.4363 -2.4389 -0.5360

14
CO[C@]1(C(F)(F)F)CO1 conformer 2, 0.078 eV
C 0.0503 -1.6846 0.8683
O -0.2437 -0.3239 1.1746
C 0.0115 0.5655 0.1684
C -1.1938 0.8221 -0.7177
F -0.9046 1.6603 -1.7104
F -2.1948 1.3401 -0.0162
F -1.6267 -0.3207 -1.2653
C 1.3640 0.8254 -0.3200
O 0.6627 1.7342 0.5515
H 1.0808 -1.7899 0.5285
H -0.6256 -2.0773 0.1115
H -0.0815 -2.2327 1.7946
H 2.1752 0.2925 0.1568
H 1.5263 1.1891 -1.3245